Isomers (computed, isolated molecules, 298.15 K)

**C10H16F3NO (±0.2 kcal/mol)**

| isomer | enthalpy above the lowest of these (kcal/mol) |
| --- | --- |
| N[C@@H]1C[C@@H]2CC[C@@H](OC(F)(F)F)C[C@@H]2C1 | 0.5 |
| N[C@@H]1C[C@@H]2C[C@@H](OC(F)(F)F)CC[C@H]2C1 | 0.1 |
| N[C@@H]1C[C@H]2CC[C@@H](OC(F)(F)F)C[C@H]2C1 | 1.3 |
| N[C@@H]1C[C@@H]2C[C@H](OC(F)(F)F)CC[C@H]2C1 | 0.0 |

**C4H7ClOSi (±0.17 kcal/mol)**

| isomer | enthalpy above the lowest of these (kcal/mol) |
| --- | --- |
| O=C[C@@H](Cl)/C=C\[SiH3] | 1.9 |
| O=C[C@@H](Cl)/C=C/[SiH3] | 0.0 |

**C8H14FN (±0.2 kcal/mol)**

| isomer | enthalpy above the lowest of these (kcal/mol) |
| --- | --- |
| F[C@@]12CCCC[C@@H]1CCN2 | 0.0 |
| F[C@@]12CCCC[C@H]1CCN2 | 1.5 |

**C11H11BrFN (±0.2 kcal/mol)**

| isomer | enthalpy above the lowest of these (kcal/mol) |
| --- | --- |
| C=C[C@@H](Br)N/C=C/c1ccc(F)cc1 | 0.5 |
| C=C[C@@H](Br)N/C=C\c1ccc(F)cc1 | 0.0 |

**C8H6N4 (±0.5 kcal/mol)**

| isomer | enthalpy above the lowest of these (kcal/mol) |
| --- | --- |
| C=Cc1nncc2ncncc12 | 52.9 |
| C=Cc1cnnc2cnncc12 | 76.7 |
| C#CCc1ccc2n[nH]nc2n1 | 74.0 |
| C=Cc1nnnc2cnccc12 | 69.7 |
| N#Cc1nc2ccc(N)cc2[nH]1 | 10.0 |
| c1nnc2c3c(cnc2n1)CC3 | 67.3 |
| N#Cc1ccc(CN=[N+]=[N-])cc1 | 58.5 |
| N#Cc1ccc2nc(N)[nH]c2c1 | 0.0 |
| N#CCc1cccc(N=[N+]=[N-])c1 | 55.2 |

**C15H18N4S (±0.3 kcal/mol)**

| isomer | enthalpy above the lowest of these (kcal/mol) |
| --- | --- |
| CN([C@@H]1CCSC1)[C@@H]1Cc2nnc3ccncc3c2C1 | 0.0 |
| CN([C@@H]1CCSC1)[C@H]1Cc2nnc3ccncc3c2C1 | 0.0 |

**C11H8F3NO2 (±0.3 kcal/mol)**

| isomer | enthalpy above the lowest of these (kcal/mol) |
| --- | --- |
| O=C/C=N\C(=O)Cc1ccc(C(F)(F)F)cc1 | 1.3 |
| O=C/C=N/C(=O)Cc1ccc(C(F)(F)F)cc1 | 0.0 |

**C17H19F (±0.8 kcal/mol)**

| isomer | enthalpy above the lowest of these (kcal/mol) |
| --- | --- |
| CC(C)(C)[C@@H](c1ccccc1)c1ccc(F)cc1 | 8.4 |
| CC(C)(C)c1cccc(Cc2ccc(F)cc2)c1 | 4.2 |
| CC(C)(C)Cc1cccc(-c2ccc(F)cc2)c1 | 0.0 |